Isomers of C3H5ClS2, calculated (gas phase, 298.15 K, from a machine-learned potential, ±0.3 kcal/mol):

isomer: relative enthalpy (kcal/mol)
CSCC(=S)Cl: 11.5
Cl[C@H]1CSCS1: 0.0